## Proton affinities of N#Cc1ccc(-c2cccnc2Cl)cc1 (computed, gas phase, 298.15 K, machine-learned potential, ±3 kJ/mol)

{"ion_formed": "N#Cc1ccc(-c2ccc[nH+]c2Cl)cc1", "atom": "N", "proton_affinity_kj_per_mol": 896.7}
{"ion_formed": "[NH+]#Cc1ccc(-c2cccnc2Cl)cc1", "atom": "N", "proton_affinity_kj_per_mol": 815.6}